Geometry (computed, isolated molecules, Å, at the energy minimum)

46
C13H24N5O3P
N 0.9406 4.0729 -1.8317
H 0.1723 3.4394 -2.0328
H -4.7030 -3.7552 -2.3709
C 2.8839 2.6544 1.9831
C -1.9467 -2.1218 0.1184
O -0.1334 -0.7052 0.5100
C 3.6589 3.9395 1.7275
H 4.5843 3.7242 1.1813
H 0.7084 2.9287 0.5048
H -0.3570 1.3350 -0.8887
H 1.6480 -0.7349 -0.4984
O -0.3866 -1.5323 -1.5698
H 2.6654 4.5733 0.1995
C 0.7222 1.2054 -0.8186
O 2.9063 4.9361 1.0707
H -3.4307 -6.3970 0.1966
H -4.6315 -6.7339 -1.0524
H 4.4408 0.8465 0.6152
H 2.4407 -0.1915 1.7319
H 1.0209 0.8205 2.0124
H -6.0812 -2.9741 -1.5636
H 1.0964 1.0620 -1.8333
H 3.4873 2.0325 2.6538
N -2.3913 -1.9210 1.3531
H -4.0270 -2.7850 2.2162
N -3.4635 -2.7235 1.3857
C 1.7700 0.5333 1.2709
C 3.7404 1.3820 -0.0268
C -3.9689 -5.9694 -0.6475
H 1.9703 2.9115 2.5265
C -5.5477 -3.9125 -1.7023
N 1.9444 3.4108 -1.0584
H 3.4856 0.7238 -0.8593
H 0.5713 4.8219 -1.2606
C -0.7480 -1.4356 -0.4263
C 2.5029 1.7868 0.7768
N -2.6725 -2.9994 -0.6199
C -3.6338 -3.3712 0.2109
P -4.9913 -4.5567 -0.0788
H 2.5680 2.9743 -1.7251
H 4.2623 2.2474 -0.4332
C 1.4200 2.4053 -0.1391
C 1.0456 -0.0165 0.0530
H -3.2585 -5.6556 -1.4105
H -6.2357 -4.6352 -2.1399
H 3.9510 4.3601 2.6894
SMILES: CP(C)c1nc(C(=O)O[C@H]2C[C@H](NN)[C@@](C)(CCO)C2)n[nH]1

22
C5H8BF2N2O3P
C -0.5250 -0.8591 -1.2667
H -0.0697 -0.5516 3.2024
F -0.1644 -0.3667 -3.4975
C 0.6803 -0.9232 0.4330
O -2.7285 1.6329 -3.0667
H 1.4193 -0.9381 4.0908
C -1.1287 -0.2969 -2.5182
N -0.8122 -2.0221 -0.7662
C 1.8764 1.1283 1.8098
H -0.1650 1.7306 -1.2397
P 1.9187 -0.7005 1.7524
O -0.9035 2.1433 -1.7059
F -2.1513 -1.0991 -2.9285
H 0.8640 1.5169 1.9047
N 0.3971 -0.1252 -0.5565
O 0.0019 -2.0763 0.3756
B -1.6139 1.2472 -2.4131
C 0.8517 -1.1312 3.1815
H 0.6137 -2.1923 3.1491
H -3.1657 0.9062 -3.5146
H 2.4698 1.4478 2.6658
H 2.3348 1.5289 0.9084
SMILES: CP(C)c1nc(C(F)(F)B(O)O)no1

31
C10H14N3O3P
N 0.9662 2.9438 0.8734
C -2.5121 -0.5356 0.1143
H -1.5136 4.5503 -1.1325
C -1.9073 2.2291 0.6884
C 1.8780 -2.6676 -1.5892
H -2.6954 1.9337 1.3703
H 0.3856 3.6902 0.5264
O 2.8164 1.0709 0.5291
H 1.9560 3.0893 0.7675
N -2.1370 3.3734 0.1644
H -2.4950 -1.6255 0.1519
C -1.0848 -0.0714 0.2535
O -1.1489 3.7413 -0.7649
H 2.0712 -1.9843 -2.4143
C 0.5498 1.6795 0.5686
H -3.1658 -0.1616 0.9006
H 3.3791 0.2924 0.4022
C 1.8261 -3.1616 1.1718
N -0.1565 -1.0043 0.0971
O -4.1543 0.4246 -1.3559
P 2.4430 -1.9152 -0.0187
C 1.1396 -0.6387 0.1846
H 2.4383 -3.5854 -1.7644
H 0.7616 -3.3348 1.0184
C 1.5210 0.6668 0.4229
H -2.4624 -0.3718 -2.0946
H 0.8122 -2.8878 -1.5410
H 1.9946 -2.8132 2.1891
C -3.0913 -0.1277 -1.2196
H 2.3770 -4.0909 1.0302
C -0.7914 1.2923 0.4705
SMILES: CP(C)c1nc(CC=O)c(/C=N\O)c(N)c1O